# Tautomeric equilibria, computed (gas phase, 298.15 K, ±0.5 kcal/mol)

{"tautomer_a": "COC(O)=CC(=O)NCBr", "tautomer_b": "COC(=O)CC(=O)NCBr", "delta_h_a_to_b_kcal_per_mol": -11.2, "delta_g_a_to_b_kcal_per_mol": -12.1}
{"tautomer_a": "COC(=O)C=C(O)NCBr", "tautomer_b": "COC(=O)CC(=O)NCBr", "delta_h_a_to_b_kcal_per_mol": -7.5, "delta_g_a_to_b_kcal_per_mol": -8.3}
{"tautomer_a": "COC(=O)CC(O)=NCBr", "tautomer_b": "COC(=O)CC(=O)NCBr", "delta_h_a_to_b_kcal_per_mol": -14.0, "delta_g_a_to_b_kcal_per_mol": -14.4}
{"tautomer_a": "COC(O)=CC(O)=NCBr", "tautomer_b": "COC(=O)CC(=O)NCBr", "delta_h_a_to_b_kcal_per_mol": -23.4, "delta_g_a_to_b_kcal_per_mol": -24.5}
{"tautomer_a": "COC(=O)C=C(O)NCC#N", "tautomer_b": "COC(=O)CC(=O)NCC#N", "delta_h_a_to_b_kcal_per_mol": -9.1, "delta_g_a_to_b_kcal_per_mol": -9.9}
{"tautomer_a": "COC(=O)CC(O)=NCC#N", "tautomer_b": "COC(=O)CC(=O)NCC#N", "delta_h_a_to_b_kcal_per_mol": -11.7, "delta_g_a_to_b_kcal_per_mol": -12.3}
{"tautomer_a": "COC(O)=CC(=O)NCC#N", "tautomer_b": "COC(=O)CC(=O)NCC#N", "delta_h_a_to_b_kcal_per_mol": -10.7, "delta_g_a_to_b_kcal_per_mol": -11.6}
{"tautomer_a": "COC(O)=CC(O)=NCC#N", "tautomer_b": "COC(=O)CC(=O)NCC#N", "delta_h_a_to_b_kcal_per_mol": -24.0, "delta_g_a_to_b_kcal_per_mol": -24.9}
{"tautomer_a": "COC(O)=CC(O)=NCC(=O)O", "tautomer_b": "COC(=O)CC(=O)NCC(=O)O", "delta_h_a_to_b_kcal_per_mol": -24.3, "delta_g_a_to_b_kcal_per_mol": -24.9}
{"tautomer_a": "COC(O)=CC(=O)NC=C(O)O", "tautomer_b": "COC(=O)CC(=O)NCC(=O)O", "delta_h_a_to_b_kcal_per_mol": -35.3, "delta_g_a_to_b_kcal_per_mol": -34.0}
{"tautomer_a": "COC(O)=CC(=O)NCC(=O)O", "tautomer_b": "COC(=O)CC(=O)NCC(=O)O", "delta_h_a_to_b_kcal_per_mol": -11.0, "delta_g_a_to_b_kcal_per_mol": -11.7}
{"tautomer_a": "COC(=O)C=C(O)NCC(=O)O", "tautomer_b": "COC(=O)CC(=O)NCC(=O)O", "delta_h_a_to_b_kcal_per_mol": -9.3, "delta_g_a_to_b_kcal_per_mol": -9.3}
{"tautomer_a": "COC(=O)CC(O)=NCC(C)(C)C", "tautomer_b": "COC(=O)CC(=O)NCC(C)(C)C", "delta_h_a_to_b_kcal_per_mol": -14.4, "delta_g_a_to_b_kcal_per_mol": -14.6}
{"tautomer_a": "COC(=O)C=C(O)NCC(C)(C)C", "tautomer_b": "COC(=O)CC(=O)NCC(C)(C)C", "delta_h_a_to_b_kcal_per_mol": -8.5, "delta_g_a_to_b_kcal_per_mol": -9.2}
{"tautomer_a": "COC(O)=CC(O)=NCC(C)(C)C", "tautomer_b": "COC(=O)CC(=O)NCC(C)(C)C", "delta_h_a_to_b_kcal_per_mol": -26.5, "delta_g_a_to_b_kcal_per_mol": -27.5}
{"tautomer_a": "COC(O)=CC(=O)NCC(C)(C)C", "tautomer_b": "COC(=O)CC(=O)NCC(C)(C)C", "delta_h_a_to_b_kcal_per_mol": -12.1, "delta_g_a_to_b_kcal_per_mol": -12.9}